## Computed enthalpies of isomers of C9H16FN (gas phase, 298.15 K, ±0.5 kcal/mol)

isomer: ΔH relative to the lowest isomer listed (kcal/mol)
CC(C)(C)C[C@@H](C#N)CCF: 0.0
F[C@@]12CCCCCC[C@H]1NC2: 20.5